Deprotonation enthalpies, computed (gas phase, 298.15 K, ±0.4 kcal/mol):

C=CCPCO:

ion formed  atom  deprotonation enthalpy (kcal/mol)
C=CCPC[O-]  O     363.5

C=CCPCS:

ion formed  atom  deprotonation enthalpy (kcal/mol)
C=CCPC[S-]  S     346.3